Electron affinities of radicals, calculated (isolated molecules, 298.15 K, from a machine-learned potential, ±0.6 kcal/mol)

radical,anion,electron affinity (kcal/mol)
CC[N]C(=O)c1cccc(N(C)C)c1,CC[N-]C(=O)c1cccc(N(C)C)c1,64.6
[NH]N1CCC(Cc2ccccc2)CC1,[NH-]N1CCC(Cc2ccccc2)CC1,4.5